Distorted molecules, computed positions (Å), relaxed positions (Å), forces (eV/Å, ±0.009) and work on the way back, half of force times distance (eV). Atoms in the order of the SMILES, hydrogens last

CO[C@@H]1CCC[C@H]1N=[N+]=[N-]:

atom x y z x0 y0 z0 Fx Fy Fz work
C1 0.734 -2.462 1.070 0.799 -2.325 1.098 4.578 8.295 8.333 0.834
O2 0.973 -0.707 0.894 0.957 -0.934 0.926 -1.361 -5.865 0.468 0.684
C3 -0.168 -0.320 0.161 -0.104 -0.357 0.201 -1.154 -0.700 3.929 0.055
C4 -0.161 -0.640 -1.234 -0.103 -0.657 -1.309 1.768 -0.215 -3.916 0.200
C5 -0.400 0.695 -2.020 -0.450 0.685 -1.999 0.254 -1.271 -3.135 -0.033
C6 -0.813 1.557 -0.979 -0.854 1.633 -0.864 -1.066 6.284 5.510 0.577
C7 -0.076 1.116 0.364 0.007 1.157 0.289 3.088 3.506 -5.649 0.412
N8 -0.356 1.783 1.609 -0.462 1.709 1.567 -5.169 1.103 -6.698 0.374
N9 0.341 1.428 2.431 0.313 1.536 2.512 9.101 -0.841 15.815 0.468
N10 0.969 1.450 3.585 0.937 1.458 3.456 -4.155 -0.687 -8.159 0.590
H11 -0.076 -2.563 1.622 -0.122 -2.549 1.644 -4.019 -0.081 2.283 0.117
H12 0.687 -2.816 0.246 0.774 -2.847 0.137 -0.086 -4.243 -10.267 0.622
H13 1.566 -2.650 1.715 1.650 -2.678 1.672 0.655 -0.450 -0.315 0.041
H14 -1.206 -0.672 0.499 -1.058 -0.656 0.653 1.357 0.179 0.791 0.163
H15 -0.709 -1.520 -1.548 -0.815 -1.439 -1.562 -0.818 0.232 0.074 0.052
H16 0.839 -0.939 -1.485 0.889 -1.007 -1.598 0.810 -0.148 -0.072 0.029
H17 -1.305 0.662 -2.682 -1.234 0.580 -2.744 1.280 -0.402 -0.132 0.066
H18 0.535 1.119 -2.618 0.428 1.079 -2.510 -1.943 -1.195 1.289 0.197
H19 -0.636 2.717 -1.098 -0.702 2.684 -1.099 -0.311 -2.179 -0.178 0.046
H20 -1.866 1.514 -0.617 -1.903 1.496 -0.593 0.157 -0.295 -1.031 -0.013
H21 1.137 1.428 0.060 1.054 1.431 0.122 -2.964 -1.023 1.060 0.154

Sum of the work: 5.635 eV. Energy above the relaxed shape: 6.033 eV

C#C/C(C)=C/CF:

atom x y z x0 y0 z0 Fx Fy Fz work
C1 1.203 2.685 -0.848 1.290 2.703 -0.576 -3.460 -5.365 2.338 0.119
C2 0.522 1.637 -0.457 0.748 1.648 -0.356 6.199 4.783 -1.003 0.676
C3 -0.034 0.359 -0.110 0.048 0.418 -0.123 6.112 -0.925 1.230 0.215
C4 -1.348 0.666 -0.440 -1.399 0.427 -0.531 0.469 -12.823 -6.459 1.814
C5 0.801 -0.788 0.431 0.711 -0.611 0.432 -7.375 8.504 -4.481 1.082
C6 0.355 -2.052 0.567 0.144 -1.945 0.763 -21.314 19.413 16.886 4.942
F7 0.850 -2.848 0.115 0.895 -2.933 0.132 16.376 -25.363 -13.528 1.331
H8 1.778 3.579 -0.802 1.784 3.624 -0.766 -0.176 0.161 -0.309 -0.002
H9 -1.596 0.787 -1.444 -1.484 0.755 -1.566 0.172 1.042 -1.631 0.092
H10 -1.779 -0.653 -0.424 -1.864 -0.548 -0.437 -0.006 3.299 0.275 0.172
H11 -1.852 1.113 0.151 -1.953 1.138 0.080 -6.322 5.774 7.509 0.125
H12 1.684 -0.442 0.582 1.758 -0.478 0.672 5.923 1.413 0.994 0.238
H13 -0.994 -2.182 0.289 -0.887 -2.061 0.444 3.018 0.992 0.792 0.283
H14 0.220 -2.023 1.919 0.208 -2.138 1.835 0.385 -0.903 -2.613 0.159

Sum of the work: 11.248 eV. Energy above the relaxed shape: 10.289 eV